**Bond lengths and angles, calculated (isolated molecules, atoms numbered as in the SMILES, hydrogens last)**

C=C(C)NC(=O)NC(=O)O

| bond | length (Å) |
| --- | --- |
| C1=C2 | 1.335 |
| C2-C3 | 1.498 |
| C2-N4 | 1.408 |
| N4-C5 | 1.352 |
| C5=O6 | 1.210 |
| C5-N7 | 1.417 |
| N7-C8 | 1.360 |
| C8=O9 | 1.212 |
| C8-O10 | 1.344 |
| C1-H11 | 1.079 |
| C1-H12 | 1.075 |
| C3-H13 | 1.091 |
| C3-H14 | 1.086 |
| C3-H15 | 1.091 |
| N4-H16 | 1.012 |
| N7-H17 | 1.006 |
| O10-H18 | 0.964 |

| angle | value (degrees) |
| --- | --- |
| C1-C2-C3 | 123.5 |
| C1-C2-N4 | 125.2 |
| C3-C2-N4 | 111.3 |
| C2-N4-C5 | 126.6 |
| N4-C5-O6 | 127.4 |
| N4-C5-N7 | 114.4 |
| O6-C5-N7 | 118.1 |
| C5-N7-C8 | 129.0 |
| N7-C8-O9 | 126.6 |
| N7-C8-O10 | 110.1 |
| O9-C8-O10 | 123.3 |

C=C(C)NC(=O)NCC#N

| bond | length (Å) |
| --- | --- |
| C1=C2 | 1.338 |
| C2-C3 | 1.498 |
| C2-N4 | 1.402 |
| N4-C5 | 1.378 |
| C5=O6 | 1.215 |
| C5-N7 | 1.376 |
| N7-C8 | 1.443 |
| C8-C9 | 1.474 |
| C9#N10 | 1.156 |
| C1-H11 | 1.078 |
| C1-H12 | 1.078 |
| C3-H13 | 1.090 |
| C3-H14 | 1.086 |
| C3-H15 | 1.091 |
| N4-H16 | 1.006 |
| N7-H17 | 1.007 |
| C8-H18 | 1.087 |
| C8-H19 | 1.086 |

| angle | value (degrees) |
| --- | --- |
| C1-C2-C3 | 122.7 |
| C1-C2-N4 | 124.7 |
| C3-C2-N4 | 112.5 |
| C2-N4-C5 | 131.4 |
| N4-C5-O6 | 120.9 |
| N4-C5-N7 | 116.4 |
| O6-C5-N7 | 122.6 |
| C5-N7-C8 | 116.9 |
| N7-C8-C9 | 112.9 |
| C8-C9-N10 | 177.8 |

C=C(C)NC(=O)NCC(C)=O

| bond | length (Å) |
| --- | --- |
| C1=C2 | 1.339 |
| C2-C3 | 1.499 |
| C2-N4 | 1.400 |
| N4-C5 | 1.383 |
| C5=O6 | 1.221 |
| C5-N7 | 1.357 |
| N7-C8 | 1.434 |
| C8-C9 | 1.511 |
| C9-C10 | 1.503 |
| C9=O11 | 1.212 |
| C1-H12 | 1.078 |
| C1-H13 | 1.078 |
| C3-H14 | 1.086 |
| C3-H15 | 1.090 |
| C3-H16 | 1.092 |
| N4-H17 | 1.006 |
| N7-H18 | 1.008 |
| C8-H19 | 1.092 |
| C8-H20 | 1.095 |
| C10-H21 | 1.091 |
| C10-H22 | 1.089 |
| C10-H23 | 1.085 |

| angle | value (degrees) |
| --- | --- |
| C1-C2-C3 | 122.3 |
| C1-C2-N4 | 125.5 |
| C3-C2-N4 | 112.2 |
| C2-N4-C5 | 131.8 |
| N4-C5-O6 | 120.3 |
| N4-C5-N7 | 117.1 |
| O6-C5-N7 | 122.6 |
| C5-N7-C8 | 118.6 |
| N7-C8-C9 | 109.9 |
| C8-C9-C10 | 116.1 |
| C8-C9-O11 | 121.2 |
| C10-C9-O11 | 122.7 |